Bonds broken and formed (calculated, isolated molecules, 298.15 K, bond dissociation enthalpies in kJ/mol, ±3 kJ/mol)

CSc1cccc(C(=O)NCC#N)c1 + CCl → C + N#CCNC(=O)c1cccc(SCCl)c1; broken H-C in CSc1cccc(C(=O)NCC#N)c1 397, C-Cl in CCl 350; formed H-C in C 438, C-Cl in N#CCNC(=O)c1cccc(SCCl)c1 318; ΔH 747 - 756 = -9 kJ/mol

CSc1cccc(C(=O)NCC(=O)O)c1 + [H][H] → CS + O=C(O)CNC(=O)c1ccccc1; broken S-C in CSc1cccc(C(=O)NCC(=O)O)c1 364, H-H in [H][H] 435; formed S-H in CS 360, C-H in O=C(O)CNC(=O)c1ccccc1 472; ΔH 799 - 832 = -33 kJ/mol

CSc1cccc(C(=O)NCC(N)=O)c1 + Cl → NC(=O)CCl + CSc1cccc(C(N)=O)c1; broken C-N in CSc1cccc(C(=O)NCC(N)=O)c1 389, Cl-H in Cl 431; formed C-Cl in NC(=O)CCl 336, N-H in CSc1cccc(C(N)=O)c1 462; ΔH 820 - 798 = 22 kJ/mol

CSc1cccc(C(=O)NCC2CC2)c1 + Cl → CSc1cccc(C(=O)NCCl)c1 + C1CC1; broken C-C in CSc1cccc(C(=O)NCC2CC2)c1 385, Cl-H in Cl 431; formed C-Cl in CSc1cccc(C(=O)NCCl)c1 324, C-H in C1CC1 455; ΔH 816 - 779 = 37 kJ/mol

CSc1cccc(C(=O)NCS)c1 + F → O=C(NCS)c1cccc(F)c1 + CS; broken C-S in CSc1cccc(C(=O)NCS)c1 364, F-H in F 570; formed C-F in O=C(NCS)c1cccc(F)c1 528, S-H in CS 360; ΔH 934 - 888 = 46 kJ/mol